# Proton affinities of O=C(OCC1CC1)C(O)F (calculated, isolated molecules, 298.15 K, ±0.5 kcal/mol)

ion formed: atom, proton affinity (kcal/mol)
OC(F)C(=[OH+])OCC1CC1: O, 194.9
O=C([OH+]CC1CC1)C(O)F: O, 178.8